**Proton affinities (computed, isolated molecules, 298.15 K, ±0.5 kcal/mol)**

CO[SiH2]C[SiH3]

ion formed: atom, proton affinity (kcal/mol)
C[OH+][SiH2]C[SiH3]: O, 194.6

CN(C)c1nc(C(N)=O)cs1

CN(C)c1[nH+]c(C(N)=O)cs1: N, 227.6
CN(C)c1nc(C(N)=[OH+])cs1: O, 221.0
C[NH+](C)c1nc(C(N)=O)cs1: N, 208.3

O=CCCC(=O)Cl

O=C(Cl)CCC=[OH+]: O, 192.5

CC(C)(C)C1COCS1

CC(C)(C)C1COC[SH+]1: S, 202.4
CC(C)(C)C1C[OH+]CS1: O, 191.6